## Binding of pairs of molecules, calculated (gas phase, best geometry found, against the relaxed molecules far apart, machine-learned potential, ±0.4 kJ/mol)

pair                                                         binding energy (kJ/mol)  closest contact
naphthalene, c1ccc2ccccc2c1 with cyclopentadiene, C1=CCC=C1  16.6                     C···H 2.96 Å
tetrahydrofuran, C1CCOC1 with urea, NC(N)=O                  37.7                     O···H 1.88 Å